# Computed enthalpies of isomers (isolated molecules, 298.15 K)

## C7H11NO2 (±1.9 kJ/mol)

isomer: enthalpy above the lowest of these (kJ/mol)
- C=CCC[C@@H](N=O)C(C)=O: 296
- C#CCCN(C)C(=O)CO: 175
- C#CC[C@@H](N)CC(=O)OC: 153
- N#C[C@@](O)(CO)CC1CC1: 139
- CC#CCNC(=O)CCO: 137
- CO/C=C/[C@@H]1C[C@@H]1C(N)=O: 126
- N#CC[C@@H](O)[C@@H](O)C1CC1: 118
- CN(C)/C=C/C(=O)CC=O: 113
- NC/C=C/C=C/CC(=O)O: 60
- CC/C=N/C(=O)CC(C)=O: 39
- N[C@@H]1CCC(=O)[C@@H](C=O)C1: 29
- COC(=O)CC(C)(C)C#N: 0

## C13H15NO (±1 kJ/mol)

- C=C(C)CC(=O)/N=C\Cc1ccccc1: 0
- C=C(C)CC(=O)/N=C/Cc1ccccc1: 0

## C9H11FO (±2 kJ/mol)

- FC/C=C/C=C/C=C/[C@@H]1CO1: 246
- C=C/C=C(\CC=C)C(=O)CF: 165
- F[C@@H](Cc1ccco1)C1CC1: 117
- CO[C@@H](CF)c1ccccc1: 37
- COCCc1ccc(F)cc1: 34
- COc1ccc(CCF)cc1: 25
- OCCc1ccc(CF)cc1: 0

## C6H13NO (±1.5 kJ/mol)

- CON1CCCCC1: 254
- CCC/C=N/CCO: 145
- CC/C=C/[C@@H](O)CN: 144
- CN[C@@H]1CCCOC1: 143
- CC/C(CCO)=N\C: 137
- CO[C@@H]1CCC[C@H]1N: 133
- C[C@@](N)(O)C1CCC1: 133
- CO[C@@H]1CC[C@@H](N)C1: 132
- CC/N=C(\CC)OC: 131
- OC[C@@H]1CCCNC1: 113
- CCCC(=O)NCC: 28
- CC(C)(C)CC(N)=O: 0

## C14H17NO2 (±1.1 kJ/mol)

- NC(=O)[C@@H]1CCC(=O)[C@H](Cc2ccccc2)C1: 2
- NC(=O)[C@@H]1CCC(=O)[C@@H](Cc2ccccc2)C1: 0

## C16H15N3S (±4 kJ/mol)

- C=Cc1cnc(SCc2ccc(C)cc2)c2n[nH]cc12: 113
- c1cc(CN[C@@H]2CNc3cnccc32)c2ccsc2c1: 50
- C[C@@H](c1cnsn1)c1cccnc1Cc1ccccc1: 21
- CC(C)c1ncnc2sc(/C=C/c3ccccc3)nc12: 5
- C[C@@H](c1cc2cnccc2cn1)c1cc(N)ccc1S: 0